## Conformers of CC(=O)OCCC=O, computed (isolated molecules, atoms numbered as in the SMILES, hydrogens last, from a machine-learned potential, ±0.1 kcal/mol)

conformer: shape, ΔE (kcal/mol)
- 1: C1-C2-O4-C5 -180°; C2-O4-C5-C6 -80°; O4-C5-C6-C7 -70°; C5-C6-C7-O8 -11°, 0.00
- 2: C1-C2-O4-C5 178°; C2-O4-C5-C6 -176°; O4-C5-C6-C7 71°; C5-C6-C7-O8 11°, 0.04
- 3: C1-C2-O4-C5 -178°; C2-O4-C5-C6 89°; O4-C5-C6-C7 -70°; C5-C6-C7-O8 121°, 0.13
- 4: C1-C2-O4-C5 -180°; C2-O4-C5-C6 -180°; O4-C5-C6-C7 -179°; C5-C6-C7-O8 1°, 0.25
- 5: C1-C2-O4-C5 -180°; C2-O4-C5-C6 -178°; O4-C5-C6-C7 62°; C5-C6-C7-O8 -138°, 0.42

16
CC(=O)OCCC=O conformer 1, 0.00 kcal/mol
C -1.4556 -2.2665 0.0132
C -0.8759 -1.0366 -0.6170
O -0.4661 -0.9557 -1.7479
O -0.8602 -0.0126 0.2553
C -0.3228 1.2194 -0.2498
C 1.1892 1.1960 -0.2453
C 1.7883 1.2437 1.1347
O 1.1639 1.4899 2.1369
H -1.5230 -3.0540 -0.7284
H -2.4377 -2.0447 0.4236
H -0.8191 -2.5834 0.8369
H -0.6988 1.9805 0.4264
H -0.6973 1.3847 -1.2566
H 1.5646 0.3207 -0.7772
H 1.5751 2.0630 -0.7911
H 2.8754 1.0557 1.1861

16
CC(=O)OCCC=O conformer 2, 0.04 kcal/mol
C -0.4993 -1.4065 -2.3300
C -0.0191 -0.1337 -1.7017
O 0.5590 0.7569 -2.2678
O -0.3194 -0.1004 -0.3895
C 0.1502 1.0631 0.3043
C -0.1925 0.8625 1.7579
C 0.6412 -0.1989 2.4274
O 1.6230 -0.6969 1.9362
H -0.0254 -2.2541 -1.8396
H -1.5742 -1.5018 -2.1931
H -0.2553 -1.4002 -3.3857
H -0.3383 1.9457 -0.1041
H 1.2233 1.1585 0.1572
H -0.0346 1.7923 2.3124
H -1.2477 0.6097 1.8786
H 0.3091 -0.4961 3.4376

16
CC(=O)OCCC=O conformer 3, 0.13 kcal/mol
C 0.9782 2.2800 0.7435
C -0.0282 1.2011 0.4919
O -1.0685 1.3334 -0.1003
O 0.3825 0.0264 1.0135
C -0.4845 -1.0938 0.7879
C -0.1404 -1.7881 -0.5186
C -0.4857 -0.9676 -1.7351
O 0.3293 -0.6279 -2.5576
H 0.5878 3.2261 0.3875
H 1.8984 2.0363 0.2162
H 1.2071 2.3357 1.8051
H -1.5196 -0.7587 0.8007
H -0.3050 -1.7595 1.6266
H 0.9189 -2.0366 -0.5502
H -0.7225 -2.7130 -0.5667
H -1.5479 -0.6939 -1.8443

16
CC(=O)OCCC=O conformer 4, 0.25 kcal/mol
C 0.0294 -2.5184 -1.6588
C 0.6016 -1.6048 -0.6173
O 1.6087 -1.7981 0.0107
O -0.1668 -0.5081 -0.4617
C 0.3124 0.4248 0.5180
C -0.6796 1.5609 0.5441
C -0.2996 2.6332 1.5230
O 0.6947 2.6011 2.2064
H -0.9731 -2.8242 -1.3675
H 0.6691 -3.3869 -1.7644
H -0.0477 -1.9912 -2.6071
H 1.3078 0.7667 0.2432
H 0.3899 -0.0659 1.4855
H -0.7699 2.0218 -0.4431
H -1.6800 1.2029 0.8002
H -0.9970 3.4864 1.5889